# Bond dissociation enthalpy by substituent, computed (isolated molecules, 298.15 K, machine-learned potential, ±2 kJ/mol)

substituent: molecule; product; bond dissociation enthalpy (kJ/mol)
ethyl: CCN1CCN(C(C)(C)C)CC1; CCN1C[CH]N(C(C)(C)C)CC1 + [H]; 385.3
tert-butyl: CC(C)(C)N1CCN(C(C)(C)C)CC1; CC(C)(C)N1[CH]CN(C(C)(C)C)CC1 + [H]; 385.9
cyano: CC(C)(C)N1CCN(C#N)CC1; CC(C)(C)N1[CH]CN(C#N)CC1 + [H]; 386.2
carbamoyl: CC(C)(C)N1CCN(C(N)=O)CC1; CC(C)(C)N1[CH]CN(C(N)=O)CC1 + [H]; 388.4
acetyl: CC(=O)N1CCN(C(C)(C)C)CC1; CC(=O)N1C[CH]N(C(C)(C)C)CC1 + [H]; 394.2

tert-butyl: CC(C)(C)c1cccc(C=O)n1; CC(C)(C)c1cc[c]c(C=O)n1 + [H]; 482.9
cyano: N#Cc1cccc(C=O)n1; N#Cc1cc[c]c(C=O)n1 + [H]; 484.9
methylthio: CSc1cccc(C=O)n1; CSc1cc[c]c(C=O)n1 + [H]; 484.9
bromo: O=Cc1cccc(Br)n1; O=Cc1[c]ccc(Br)n1 + [H]; 485.4
dimethylamino: CN(C)c1cccc(C=O)n1; CN(C)c1cc[c]c(C=O)n1 + [H]; 486.6